# Geometry (computed, gas phase, Å, at the energy minimum)

52
C18H29NOS2Si
C 3.78 0.52 -0.39
C -3.02 3.37 -0.89
H -0.67 -0.54 3.11
H -2.76 4.14 -1.62
C -2.26 1.06 0.74
C 6.05 -1.44 -0.48
H -2.89 -2.80 1.63
H -3.32 -2.01 0.12
H 1.33 -2.71 -2.35
N -3.08 0.97 -0.49
H -2.00 -1.15 4.10
H 6.74 -2.25 -0.70
H -2.95 0.06 -0.91
H -4.98 -0.93 2.94
H 4.04 -0.32 -3.07
H -3.56 2.48 1.67
H -5.21 0.10 1.53
H 0.00 -3.59 -1.57
H -0.10 -1.83 -1.71
S 1.37 -2.56 0.05
H -1.90 2.53 2.28
H 4.40 -2.75 -0.04
H 4.65 1.14 -0.53
C -1.70 -0.36 3.40
H 4.38 -1.45 -4.40
C 2.21 -1.03 -0.13
H 6.20 -1.12 0.55
H -4.08 3.46 -0.67
H -1.69 1.94 -1.78
Si -2.82 -0.35 1.91
O 2.61 1.17 -0.15
H -1.15 3.57 0.16
C -4.59 -0.06 2.41
C 0.33 0.60 0.27
C -2.21 3.56 0.40
C -2.75 2.00 -1.47
C 1.66 0.21 0.02
C -0.84 0.86 0.47
H 5.71 -0.88 -3.37
H -3.37 1.83 -2.36
H -2.44 4.53 0.85
H -4.69 0.80 3.06
C -2.65 -1.96 0.98
S 4.34 -2.60 -2.35
H -1.62 -2.10 0.63
H 6.30 -0.60 -1.13
C 3.61 -0.83 -0.40
C 0.58 -2.67 -1.57
C 4.66 -1.16 -3.38
H -1.74 0.59 3.94
C -2.51 2.44 1.38
C 4.61 -1.89 -0.69

Structure: CSc1c([C@H](C)SC)coc1C#C[C@@]1([Si](C)(C)C)CCCCN1

33
C13H13F5OS
C 3.77 0.93 1.12
C -2.04 0.53 1.59
H 4.21 1.13 2.09
H -2.56 0.59 2.54
H -2.04 -0.82 -3.17
C 0.85 -1.43 0.04
H 0.72 -2.00 -0.87
H -0.94 -2.05 -2.47
C -2.38 1.39 0.56
H 4.53 0.60 0.41
C 2.20 -0.71 -0.04
C -0.72 -1.36 2.55
C -0.71 0.35 -0.85
H 0.88 -2.14 0.86
S 0.04 0.16 -2.46
H 0.32 -1.38 2.83
C -1.01 -1.16 -3.10
F -1.46 -1.05 3.64
H -3.16 2.12 0.70
C -2.16 2.24 -1.77
F -3.12 3.07 -1.35
H 3.35 1.86 0.72
H 2.19 0.05 -0.83
F -1.15 3.00 -2.20
F -1.10 -2.62 2.17
O 2.20 -0.38 2.32
C -1.02 -0.40 1.42
C -0.31 -0.48 0.21
H 2.98 -1.43 -0.34
F -2.66 1.58 -2.83
H -0.63 -1.40 -4.09
C 2.67 -0.08 1.24
C -1.73 1.30 -0.66

Structure: CSc1c(C(F)(F)F)ccc(C(F)F)c1CCC(C)=O

25
C10H10FN3S
H -0.28 -3.24 0.20
F -1.99 2.07 1.48
H 1.61 -2.13 -2.64
H 0.98 3.99 0.73
C -2.60 0.05 2.42
H -3.28 0.58 3.08
H 1.73 1.34 -2.15
N -2.55 -1.29 2.55
N 1.40 -2.47 -1.72
C 0.86 2.91 0.83
H 1.13 -3.44 -1.72
H 1.84 2.44 0.87
N -1.76 -1.98 1.78
C 1.62 0.26 -2.18
C -1.85 0.75 1.51
C 0.59 -1.65 -0.95
C -0.21 -2.18 0.03
S -0.03 2.37 -0.64
H 0.30 2.70 1.73
C -0.97 0.07 0.65
H 2.60 -0.20 -2.04
C 0.67 -0.23 -1.13
H 1.27 -0.01 -3.18
C -0.10 0.62 -0.35
C -1.00 -1.34 0.85

Structure: CSc1c(C)c(N)cc2nncc(F)c12

39
C15H15N5O2S2
N -3.03 -2.60 0.78
C -2.97 -2.89 -1.43
C -0.29 1.08 2.63
C 0.11 -1.42 -2.44
C 3.06 3.13 -0.04
C 1.40 2.09 1.29
N 4.57 4.76 -1.09
C -3.37 -3.07 -2.86
C -0.06 -0.11 1.93
C 0.45 2.19 2.31
S -0.16 -3.10 -1.84
H -3.36 -2.42 1.71
H 1.01 -1.45 -3.06
C -0.63 -2.60 1.48
H 2.28 0.74 -0.16
C -1.71 -2.69 0.45
C -1.63 -2.87 -0.92
N 4.99 6.04 -0.98
H 0.32 3.14 2.81
H 0.27 -0.74 -1.61
H -0.73 -1.09 -3.05
C 3.69 4.48 -0.16
O 2.11 3.21 1.00
H 2.58 2.87 -0.99
H 0.33 -2.60 0.98
O -1.69 -1.28 3.15
N 4.47 6.72 -0.03
H -3.03 -2.23 -3.47
N 0.85 -0.21 0.96
H -1.03 1.09 3.41
H -4.87 -2.66 -0.30
H -2.92 -3.97 -3.28
H -0.69 -3.43 2.18
C -3.80 -2.71 -0.35
C 1.56 0.87 0.64
H 3.83 2.39 0.19
S 3.38 5.80 0.85
H -4.45 -3.14 -2.95
C -0.85 -1.33 2.28

Structure: CSc1c(C)c[nH]c1CC(=O)c1ccc(OCc2nnns2)cn1

18
C6H5F3N2OS
C -0.91 -1.16 1.94
F -2.04 -1.78 2.17
C 0.31 -0.32 -0.09
N -1.63 -1.47 -0.34
H 0.82 2.55 -0.03
C 0.86 0.11 -2.54
C 0.05 -0.42 -1.44
N -0.72 -0.97 0.53
F -0.93 0.02 2.57
S 1.67 0.42 0.74
H 1.81 2.66 1.44
H 0.13 2.09 1.56
F 0.09 -1.87 2.45
C -1.17 -1.14 -1.53
O 0.55 0.00 -3.70
H 1.79 0.61 -2.24
H -1.71 -1.42 -2.42
C 1.02 2.10 0.94

Structure: CSc1c(C=O)cnn1C(F)(F)F